# Effects of one substituent (calculated, gas phase, 298.15 K, ±2 kJ/mol)

## Bond dissociation enthalpy

substituent	molecule	product	bond dissociation enthalpy (kJ/mol)
silyl	COC(=O)C=C=CC[SiH3]	COC(=O)[C]=C=CC[SiH3] + [H]	381.9
H	CC=C=CC(=O)OC	CC=C=[C]C(=O)OC + [H]	385.7
methoxymethyl	COCCC=C=CC(=O)OC	COCCC=C=[C]C(=O)OC + [H]	385.9
mercapto	COC(=O)C=C=CCS	COC(=O)[C]=C=CCS + [H]	386.1
methylsulfinyl	COC(=O)C=C=CCS(C)=O	COC(=O)[C]=C=CCS(C)=O + [H]	388.0
cyanomethyl	COC(=O)C=C=CCCC#N	COC(=O)[C]=C=CCCC#N + [H]	388.6
hydroxy	COC(=O)C=C=CCO	COC(=O)[C]=C=CCO + [H]	389.0

substituent	molecule	product	bond dissociation enthalpy (kJ/mol)
H	N=CCB(O)O	N=C[CH]B(O)O + [H]	367.7
phenyl	N=C(CB(O)O)c1ccccc1	N=C([CH]B(O)O)c1ccccc1 + [H]	370.5
formyl	N=C(C=O)CB(O)O	N=C([CH]B(O)O)C=O + [H]	374.3
methylthio	CSC(=N)CB(O)O	CSC(=N)[CH]B(O)O + [H]	376.1
hydroxy	N=C(O)CB(O)O	N=C(O)[CH]B(O)O + [H]	378.6
trifluoromethoxy	N=C(CB(O)O)OC(F)(F)F	N=C([CH]B(O)O)OC(F)(F)F + [H]	381.6

## Deprotonation enthalpy

substituent	molecule	product	deprotonation enthalpy (kJ/mol)
acetamido	CC(=O)NC(C)(C)CS(C)(=O)=O	CC(=O)NC(C)(C)[CH-]S(C)(=O)=O	1495.4
acetyl	CC(=O)C(C)(C)CS(C)(=O)=O	CC(=O)C(C)(C)[CH-]S(C)(=O)=O	1508.1
hydroxy	CC(C)(O)CS(C)(=O)=O	CC(C)(O)[CH-]S(C)(=O)=O	1509.7
ethynyl	C#CC(C)(C)CS(C)(=O)=O	C#CC(C)(C)[CH-]S(C)(=O)=O	1517.9
cyclopropyl	CC(C)(CS(C)(=O)=O)C1CC1	CC(C)([CH-]S(C)(=O)=O)C1CC1	1522.8
vinyl	C=CC(C)(C)CS(C)(=O)=O	C=CC(C)(C)[CH-]S(C)(=O)=O	1524.5
dimethylamino	CN(C)C(C)(C)CS(C)(=O)=O	CN(C)C(C)(C)[CH-]S(C)(=O)=O	1527.6
ethyl	CCC(C)(C)CS(C)(=O)=O	CCC(C)(C)[CH-]S(C)(=O)=O	1531.1